## Calculated bond strengths (gas phase, 298.15 K, ±0.019 eV)

### CC1C=CCCC1C(=O)O

bond: radicals formed, bond dissociation enthalpy (eV)
C-C: [CH3] (methyl radical) + O=C(O)C1[CH]C=CCC1, 3.241
C-C: CC1[CH]CCC=C1 + O=[C]O, 4.002
C-O: CC1C=CCCC1[C]=O + [OH] (hydroxyl radical), 4.741
C-H: [CH2]C1C=CCCC1C(=O)O + [H] (hydrogen atom), 4.455
C-H: C[C]1C=CCCC1C(=O)O + [H] (hydrogen atom), 3.602
C-H: CC1[C]=CCCC1C(=O)O + [H] (hydrogen atom), 4.765
C-H: CC1C=[C]CCC1C(=O)O + [H] (hydrogen atom), 4.757
C-H: CC1C=C[CH]CC1C(=O)O + [H] (hydrogen atom), 3.675
C-H: CC1C=CC[CH]C1C(=O)O + [H] (hydrogen atom), 4.328
C-H: CC1C=CCC[C]1C(=O)O + [H] (hydrogen atom), 3.949
O-H: CC1C=CCCC1C([O])=O + [H] (hydrogen atom), 4.737

### CSC=O

C-S: [CH3] (methyl radical) + O=C[S], 3.421
C-S: C[S] + [CH]=O (formyl radical), 3.244
C-H: [CH2]SC=O + [H] (hydrogen atom), 4.151
C-H: CS[C]=O + [H] (hydrogen atom), 3.830